Bond lengths and angles of C#CC[C@@H](/C=C\C(N)=O)OC=C (computed, isolated molecules, atoms numbered as in the SMILES, hydrogens last):

bond	length (Å)
C1#C2	1.205
C2-C3	1.460
C3-C4	1.528
C4-C5	1.503
C5=C6	1.337
C6-C7	1.483
C7-N8	1.361
C7=O9	1.220
C4-O10	1.424
O10-C11	1.355
C11=C12	1.334

angle	value (degrees)
C1-C2-C3	179.1
C2-C3-C4	112.1
C3-C4-C5	110.7
C3-C4-O10	106.4
C5-C4-O10	109.1
C4-C5-C6	127.6
C5-C6-C7	123.6
C6-C7-N8	114.5
C6-C7-O9	123.5
N8-C7-O9	122.0
C4-O10-C11	116.4
O10-C11-C12	128.1